# Calculated bond dissociation enthalpies (isolated molecules, 298.15 K, some bonds left out, machine-learned potential, ±2 kJ/mol)

## NCC=CC(C=O)c1ccc([N+](=O)[O-])cc1

bond: radicals formed | bond dissociation enthalpy (kJ/mol)
C-N: [NH2] + [CH2]C=CC(C=O)c1ccc([N+](=O)[O-])cc1 | 296.9
C-C: [CH2]N + [CH]=CC(C=O)c1ccc([N+](=O)[O-])cc1 | 394.8
C-C: [CH]=CCN + O=C[CH]c1ccc([N+](=O)[O-])cc1 | 347.1
C-C: NCC=C[CH]c1ccc([N+](=O)[O-])cc1 + [CH]=O | 245.1
C-C: NCC=C[CH]C=O + O=[N+]([O-])c1cc[c]cc1 | 339.6
N-H: [NH]CC=CC(C=O)c1ccc([N+](=O)[O-])cc1 + [H] | 420.2
C-H: N[CH]C=CC(C=O)c1ccc([N+](=O)[O-])cc1 + [H] | 320.6
C-H: NC[C]=CC(C=O)c1ccc([N+](=O)[O-])cc1 + [H] | 456.6
C-H: NCC=[C]C(C=O)c1ccc([N+](=O)[O-])cc1 + [H] | 457.3
C-H: NCC=C[C](C=O)c1ccc([N+](=O)[O-])cc1 + [H] | 313.2
C-H: NCC=CC([C]=O)c1ccc([N+](=O)[O-])cc1 + [H] | 373.6
C-H: NCC=CC(C=O)c1[c]cc([N+](=O)[O-])cc1 + [H] | 474.7
C-H: NCC=CC(C=O)c1c[c]c([N+](=O)[O-])cc1 + [H] | 483.4

## NCC=CC([SiH3])C=O

C-N: [NH2] + [CH2]C=CC([SiH3])C=O | 293.4
C-C: [CH2]N + [CH]=CC([SiH3])C=O | 392.9
C-C: [CH]=CCN + O=C[CH][SiH3] | 390.5
C-Si: NCC=C[CH]C=O + [SiH3] | 276.3
C-C: NCC=C[CH][SiH3] + [CH]=O | 287.8
N-H: [NH]CC=CC([SiH3])C=O + [H] | 420.6
C-H: N[CH]C=CC([SiH3])C=O + [H] | 327.0
C-H: NC[C]=CC([SiH3])C=O + [H] | 452.6
C-H: NCC=[C]C([SiH3])C=O + [H] | 459.9
C-H: NCC=C[C]([SiH3])C=O + [H] | 338.9
Si-H: NCC=CC([SiH2])C=O + [H] | 384.5
C-H: NCC=CC([SiH3])[C]=O + [H] | 372.4

## Nc1ccc(C=CCC=O)cc1

C-N: [NH2] + O=CCC=Cc1cc[c]cc1 | 437.6
C-C: Nc1cc[c]cc1 + [CH]=CCC=O | 493.1
C-C: [CH]=Cc1ccc(N)cc1 + [CH2]C=O | 391.6
C-C: [CH2]C=Cc1ccc(N)cc1 + [CH]=O | 266.4
N-H: [NH]c1ccc(C=CCC=O)cc1 + [H] | 371.7
C-H: Nc1[c]cc(C=CCC=O)cc1 + [H] | 473.5
C-H: Nc1c[c]c(C=CCC=O)cc1 + [H] | 468.5
C-H: Nc1ccc([C]=CCC=O)cc1 + [H] | 433.7
C-H: Nc1ccc(C=[C]CC=O)cc1 + [H] | 455.3
C-H: Nc1ccc(C=C[CH]C=O)cc1 + [H] | 308.0
C-H: Nc1ccc(C=CC[C]=O)cc1 + [H] | 371.8